Enthalpies of homolysis, calculated (gas phase, 298.15 K, from a machine-learned potential, ±1.8 kJ/mol)

**Fc1coc(S)n1**

bond: radicals formed, enthalpy of homolysis (kJ/mol)
C-F: [F] + Sc1n[c]co1, 540
C-H: Fc1[c]oc(S)n1 + [H], 519
C-S: Fc1co[c]n1 + [SH], 395
S-H: Fc1coc([S])n1 + [H], 330

**Fc1cocn1**

C-F: [F] + [c]1cocn1, 541
C-H: Fc1[c]ocn1 + [H], 517
C-H: Fc1co[c]n1 + [H], 501

**Fc1nc(C2CC2)co1**

C-F: [F] + [c]1nc(C2CC2)co1, 537
C-H: Fc1nc(C2CC2)[c]o1 + [H], 501
C-C: Fc1n[c]co1 + [CH]1CC1, 500
C-H: Fc1nc(C2[CH]C2)co1 + [H], 452
C-H: Fc1nc([C]2CC2)co1 + [H], 409